Distorted molecules: calculated positions (Å), displacements from the relaxed shape (Å), forces (eV/Å, ±0.009) and work on the way back, half of force times distance (eV); atoms in the order of the SMILES, hydrogens last

## OCOCOCc1ccc(C(F)(F)F)cc1

27
positions, displacements, forces, work
O 0.153 0.530 -4.317 0.003 0.089 0.108 -3.723 -10.509 -4.705 0.727
C 0.488 1.573 -3.877 -0.039 -0.086 -0.016 3.833 13.370 4.397 0.685
O 0.128 1.857 -2.395 -0.071 0.089 0.098 -0.111 -2.038 -3.672 0.267
C 1.034 1.043 -1.728 -0.082 -0.083 -0.070 2.308 11.677 4.956 0.753
O 1.215 -0.168 -1.832 0.101 0.106 -0.019 -4.011 -9.150 -0.107 0.686
C -0.167 -0.823 -1.331 -0.064 0.055 0.038 -0.181 -2.692 -1.878 0.104
C -0.330 -0.806 0.147 -0.053 -0.032 0.024 1.471 0.438 1.533 0.028
C -1.529 -0.260 0.815 -0.079 0.003 0.147 4.257 -1.650 -2.597 0.362
C -1.670 -0.109 2.137 -0.061 0.062 0.089 2.078 -1.811 0.256 0.108
C -0.618 -0.632 2.925 -0.036 -0.044 0.043 -1.308 0.637 -3.207 0.059
C -0.644 -0.420 4.362 0.070 0.014 -0.007 -5.181 -2.170 -1.621 0.191
F -0.123 -1.386 5.017 -0.037 0.027 -0.012 1.350 -1.004 1.731 0.049
F -0.249 0.720 4.635 -0.069 -0.002 -0.158 2.755 4.153 2.049 0.261
F -2.022 -0.364 4.743 -0.032 0.075 -0.021 1.125 -0.615 -0.060 0.040
C 0.473 -1.098 2.254 -0.126 -0.001 -0.096 5.955 -1.681 3.887 0.561
C 0.821 -1.258 0.886 0.075 -0.067 -0.089 -4.809 1.803 1.024 0.286
H 0.645 -0.233 -4.071 -0.024 0.009 -0.081 0.698 -0.680 0.511 0.032
H -0.027 2.361 -4.436 0.008 -0.070 -0.061 -0.202 0.232 0.447 0.023
H 1.611 1.957 -3.926 0.007 0.128 0.048 -1.557 -1.374 0.231 0.088
H 2.066 1.451 -1.970 -0.071 0.018 -0.078 -0.652 0.166 0.291 -0.013
H 0.772 1.495 -0.639 -0.076 0.088 0.001 0.830 -1.579 -1.416 0.102
H -1.111 -0.431 -1.882 -0.160 -0.002 0.004 2.093 -0.316 0.595 0.166
H -0.005 -1.962 -1.597 0.020 -0.041 0.073 -0.327 2.360 0.063 0.049
H -2.125 0.020 0.043 0.116 -0.053 0.030 -2.654 1.215 -1.328 0.206
H -2.544 0.229 2.519 -0.022 0.003 0.051 -2.299 1.182 1.288 -0.060
H 1.357 -1.308 3.160 -0.034 0.116 0.151 -2.080 0.131 -2.995 0.183
H 1.715 -1.603 0.410 0.053 -0.022 -0.143 0.341 -0.099 0.328 0.013

Sum of the work: 5.956 eV. Energy above the relaxed shape: 5.828 eV

## CC(=O)N/C=C\OCC(C)C

26
positions, displacements, forces, work
C -2.471 -2.677 2.448 -0.005 0.048 0.007 0.470 -2.977 0.971 0.069
C -1.608 -3.012 1.269 0.008 -0.046 0.050 0.463 2.490 -1.151 0.084
O -1.714 -3.933 0.486 0.023 0.026 -0.041 -0.230 -0.408 0.843 0.025
N -0.707 -1.971 0.987 -0.012 0.022 0.039 -0.502 -3.526 -1.455 0.064
C 0.156 -2.135 -0.100 -0.028 -0.061 0.032 1.580 2.638 -0.543 0.111
C 1.023 -1.106 -0.403 -0.043 0.001 -0.020 0.493 -2.095 -1.956 -0.008
O 1.197 -0.050 0.398 0.045 -0.023 -0.052 -1.030 0.212 2.090 0.080
C 1.684 1.154 -0.099 -0.026 0.022 0.063 2.258 -4.011 -6.930 0.292
C 0.815 1.760 -1.194 0.020 0.003 0.008 -0.018 1.122 1.675 -0.008
C -0.530 2.101 -0.506 0.023 -0.019 0.091 1.853 1.266 -8.369 0.372
C 1.563 2.996 -1.807 0.080 0.020 -0.004 -7.322 -0.306 1.487 0.299
H -2.258 -3.530 3.185 0.010 -0.014 0.025 -0.480 1.359 -0.655 0.020
H -2.290 -1.730 2.892 -0.012 0.031 -0.017 0.410 0.693 0.326 -0.006
H -3.503 -2.750 2.182 0.009 0.040 0.029 -0.601 -0.125 -0.245 0.009
H -0.610 -1.193 1.550 0.011 0.000 0.001 0.231 1.567 1.247 -0.002
H 0.103 -3.016 -0.731 -0.010 -0.049 -0.003 -0.201 0.240 0.433 0.006
H 1.735 -1.166 -1.298 -0.026 -0.009 -0.088 -1.130 -0.029 1.320 0.043
H 1.898 1.790 0.618 0.011 -0.043 -0.036 0.739 2.819 3.794 0.125
H 2.717 0.870 -0.663 0.041 -0.004 -0.054 -1.714 0.733 1.319 0.072
H 0.663 1.045 -1.981 0.029 0.026 0.013 -0.137 -0.476 -0.245 0.010
H -1.045 1.352 -0.191 -0.006 0.105 -0.027 -2.710 -4.976 2.248 0.283
H -1.159 2.507 -1.348 0.058 -0.030 0.007 0.240 -0.165 0.675 -0.012
H -0.492 2.828 0.126 -0.063 -0.040 -0.063 0.684 4.266 4.151 0.238
H 1.603 3.752 -1.102 -0.060 0.021 -0.067 0.683 1.448 1.511 0.056
H 2.391 2.701 -2.177 -0.052 -0.014 0.073 5.946 -1.660 -2.345 0.229
H 0.935 3.407 -2.597 0.071 -0.022 -0.022 0.024 -0.099 -0.195 -0.004

Sum of the work: 2.447 eV. Energy above the relaxed shape: 2.352 eV